## Calculated bonds broken and formed (isolated molecules, 298.15 K, bond dissociation enthalpies in kJ/mol, ±1.8 kJ/mol)

FC(F)C=S + ClCl -> S=CCl + FC(F)Cl; broken C-C in FC(F)C=S 354, Cl-Cl in ClCl 242; formed C-Cl in S=CCl 333, C-Cl in FC(F)Cl 361; ΔH 596 - 694 = -98 kJ/mol

FCC=S + OO -> O + OC(F)C=S; broken H-C in FCC=S 319, O-O in OO 210; formed H-O in O 496, C-O in OC(F)C=S 337; ΔH 529 - 833 = -304 kJ/mol